## Conformers (calculated, isolated molecules, atoms numbered as in the SMILES, hydrogens last, ±0.4 kJ/mol)

### COCC(=O)CCC(=O)Br

conformer	shape	ΔE (kJ/mol)
1	C1-O2-C3-C4 75°; O2-C3-C4-O5 -151°; C3-C4-C6-C7 -171°; C4-C6-C7-C8 70°; C6-C7-C8-O9 5°	0.00
2	C1-O2-C3-C4 78°; O2-C3-C4-O5 -150°; C3-C4-C6-C7 166°; C4-C6-C7-C8 -67°; C6-C7-C8-O9 -7°	2.74
3	C1-O2-C3-C4 180°; O2-C3-C4-O5 178°; C3-C4-C6-C7 179°; C4-C6-C7-C8 180°; C6-C7-C8-O9 -1°	3.02
4	C1-O2-C3-C4 76°; O2-C3-C4-O5 -5°; C3-C4-C6-C7 157°; C4-C6-C7-C8 -67°; C6-C7-C8-O9 -1°	3.78
5	C1-O2-C3-C4 -72°; O2-C3-C4-O5 -5°; C3-C4-C6-C7 152°; C4-C6-C7-C8 -68°; C6-C7-C8-O9 -1°	5.67

### COCC(=O)CCC(=O)C(=O)O

conformer	shape	ΔE (kJ/mol)
1	C1-O2-C3-C4 177°; O2-C3-C4-O5 162°; C3-C4-C6-C7 -70°; C4-C6-C7-C8 71°; C6-C7-C8-O9 -113°; hydrogen bond O12-H···O9 2.01 Å	0.00
2	C1-O2-C3-C4 78°; O2-C3-C4-O5 -157°; C3-C4-C6-C7 60°; C4-C6-C7-C8 -71°; C6-C7-C8-O9 120°; hydrogen bond O12-H···O9 2.02 Å	1.85
3	C1-O2-C3-C4 -75°; O2-C3-C4-O5 5°; C3-C4-C6-C7 -155°; C4-C6-C7-C8 64°; C6-C7-C8-O9 2°; hydrogen bond O12-H···O9 2.03 Å	2.65
4	C1-O2-C3-C4 -176°; O2-C3-C4-O5 -161°; C3-C4-C6-C7 156°; C4-C6-C7-C8 -96°; C6-C7-C8-O9 -142°; hydrogen bond O12-H···O9 1.97 Å	8.92
5	C1-O2-C3-C4 -178°; O2-C3-C4-O5 6°; C3-C4-C6-C7 -172°; C4-C6-C7-C8 65°; C6-C7-C8-O9 15°; hydrogen bond O12-H···O9 2.03 Å	8.98

### COCC(=O)CCC(=O)C=O

conformer	shape	ΔE (kJ/mol)
1	C1-O2-C3-C4 -177°; O2-C3-C4-O5 -168°; C3-C4-C6-C7 174°; C4-C6-C7-C8 -65°; C6-C7-C8-O9 -19°	0.00
2	C1-O2-C3-C4 -78°; O2-C3-C4-O5 151°; C3-C4-C6-C7 -172°; C4-C6-C7-C8 65°; C6-C7-C8-O9 18°	3.13
3	C1-O2-C3-C4 77°; O2-C3-C4-O5 -151°; C3-C4-C6-C7 -178°; C4-C6-C7-C8 -60°; C6-C7-C8-O9 -43°	3.28
4	C1-O2-C3-C4 76°; O2-C3-C4-O5 -5°; C3-C4-C6-C7 164°; C4-C6-C7-C8 -65°; C6-C7-C8-O9 -9°	4.42
5	C1-O2-C3-C4 -73°; O2-C3-C4-O5 -2°; C3-C4-C6-C7 171°; C4-C6-C7-C8 -64°; C6-C7-C8-O9 -19°	6.10

### COCC(=O)CCC(=O)CC#N

conformer	shape	ΔE (kJ/mol)
1	C1-O2-C3-C4 178°; O2-C3-C4-O5 174°; C3-C4-C6-C7 178°; C4-C6-C7-C8 63°; C6-C7-C8-O9 37°	0.00
2	C1-O2-C3-C4 -177°; O2-C3-C4-O5 -166°; C3-C4-C6-C7 177°; C4-C6-C7-C8 -63°; C6-C7-C8-O9 -40°	4.41
3	C1-O2-C3-C4 75°; O2-C3-C4-O5 -2°; C3-C4-C6-C7 175°; C4-C6-C7-C8 -62°; C6-C7-C8-O9 -29°	5.30
4	C1-O2-C3-C4 76°; O2-C3-C4-O5 -4°; C3-C4-C6-C7 177°; C4-C6-C7-C8 -63°; C6-C7-C8-O9 -36°	9.67
5	C1-O2-C3-C4 174°; O2-C3-C4-O5 163°; C3-C4-C6-C7 -75°; C4-C6-C7-C8 69°; C6-C7-C8-O9 -102°	10.15

### COCC(=O)CCC(=O)N(C)C

conformer	shape	ΔE (kJ/mol)
1	C1-O2-C3-C4 77°; O2-C3-C4-O5 -158°; C3-C4-C6-C7 -165°; C4-C6-C7-C8 68°; C6-C7-C8-O9 9°	0.00
2	C1-O2-C3-C4 75°; O2-C3-C4-O5 -2°; C3-C4-C6-C7 141°; C4-C6-C7-C8 -64°; C6-C7-C8-O9 -1°	1.41
3	C1-O2-C3-C4 -173°; O2-C3-C4-O5 -151°; C3-C4-C6-C7 148°; C4-C6-C7-C8 -64°; C6-C7-C8-O9 -3°	2.48
4	C1-O2-C3-C4 -72°; O2-C3-C4-O5 -4°; C3-C4-C6-C7 140°; C4-C6-C7-C8 -65°; C6-C7-C8-O9 -3°	4.01
5	C1-O2-C3-C4 176°; O2-C3-C4-O5 -7°; C3-C4-C6-C7 139°; C4-C6-C7-C8 -65°; C6-C7-C8-O9 -3°	9.25

### COCC(=O)CCC(=O)OC(C)=O

conformer	shape	ΔE (kJ/mol)
1	C1-O2-C3-C4 -176°; O2-C3-C4-O5 -170°; C3-C4-C6-C7 -179°; C4-C6-C7-C8 -55°; C6-C7-C8-O9 152°	0.00
2	C1-O2-C3-C4 78°; O2-C3-C4-O5 -150°; C3-C4-C6-C7 171°; C4-C6-C7-C8 -64°; C6-C7-C8-O9 -24°	4.26
3	C1-O2-C3-C4 -77°; O2-C3-C4-O5 6°; C3-C4-C6-C7 -162°; C4-C6-C7-C8 63°; C6-C7-C8-O9 19°	5.02
4	C1-O2-C3-C4 -75°; O2-C3-C4-O5 2°; C3-C4-C6-C7 -176°; C4-C6-C7-C8 54°; C6-C7-C8-O9 -156°	5.57
5	C1-O2-C3-C4 -75°; O2-C3-C4-O5 2°; C3-C4-C6-C7 -177°; C4-C6-C7-C8 -56°; C6-C7-C8-O9 151°	5.92